**Electron affinities of radicals (computed, gas phase, 298.15 K, from a machine-learned potential, ±2 kJ/mol)**

radical: anion, electron affinity (kJ/mol)
- CC#CC=CB([O])O: CC#CC=CB([O-])O, 308.9
- [C]#CCC(C)CC(N)=O: [C-]#CCC(C)CC(N)=O, 336.0
- C#CCC(C)[CH]C(N)=O: C#CCC(C)[CH-]C(N)=O, 165.4
- C#CCC(C)CC([NH])=O: C#CCC(C)CC([NH-])=O, 288.2
- [NH]C(=O)N1CCCO1: [NH-]C(=O)N1CCCO1, 277.1